Acidities (computed, gas phase, 298.15 K, ±2 kJ/mol)

**CN(C)C1CCN(S)CC1**

| ion formed | atom | deprotonation enthalpy (kJ/mol) |
| --- | --- | --- |
| CN(C)C1CCN([S-])CC1 | S | 1475 |

**C#CCOC(=O)NCc1ccccc1**

| ion formed | atom | deprotonation enthalpy (kJ/mol) |
| --- | --- | --- |
| C#CCOC(=O)[N-]Cc1ccccc1 | N | 1476 |
| [C-]#CCOC(=O)NCc1ccccc1 | C | 1542 |

**CC(C)OC(=O)CN**

| ion formed | atom | deprotonation enthalpy (kJ/mol) |
| --- | --- | --- |
| CC(C)OC(=O)[CH-]N | C | 1555 |
| CC(C)OC(=O)C[NH-] | N | 1627 |